# Geometry, computed (gas phase, Å, at the energy minimum)

30
C12H12FN3S2
C -1.81 0.29 0.72
H -1.21 0.86 -2.34
H 5.70 -0.60 0.02
N 4.46 -1.82 -1.21
H -4.54 1.97 -0.62
S -2.73 -0.77 3.09
F 0.06 -1.84 3.00
C -3.59 1.45 -0.69
S -2.36 2.64 -1.25
C 3.14 -1.65 -1.57
N 3.69 0.06 -0.32
H -3.91 0.06 0.90
H -0.13 2.03 -1.59
H 3.66 0.92 0.18
C 0.73 -0.88 0.97
C -3.20 0.86 0.65
C -1.51 -0.51 1.84
C 0.44 -0.08 -0.12
H 1.69 -1.37 1.08
H -1.97 -1.57 3.85
H 2.63 -2.36 -2.19
C -0.24 -1.07 1.94
C -0.82 0.53 -0.24
N 1.41 0.17 -1.11
H 1.05 0.25 -2.04
H -3.31 1.62 1.42
H -3.69 0.67 -1.45
C 2.65 -0.49 -1.04
C -1.03 1.44 -1.43
C 4.75 -0.79 -0.45

Structure: Fc1cc(Nc2cnc[nH]2)c2c(c1S)CCSC2